Conformers (computed, gas phase, atoms numbered as in the SMILES, hydrogens last, from a machine-learned potential, ±0.4 kJ/mol):

FCSSCC1CCC1:

conformer: shape | relative energy (kJ/mol)
1: F1-C2-S3-S4 77°; C2-S3-S4-C5 -85°; S3-S4-C5-C6 -68°; S4-C5-C6-C7 -67° | 0.00
2: F1-C2-S3-S4 86°; C2-S3-S4-C5 -96°; S3-S4-C5-C6 68°; S4-C5-C6-C7 167° | 0.17
3: F1-C2-S3-S4 -76°; C2-S3-S4-C5 87°; S3-S4-C5-C6 78°; S4-C5-C6-C7 -75° | 2.65
4: F1-C2-S3-S4 76°; C2-S3-S4-C5 -85°; S3-S4-C5-C6 -177°; S4-C5-C6-C7 68° | 3.05
5: F1-C2-S3-S4 -85°; C2-S3-S4-C5 97°; S3-S4-C5-C6 -66°; S4-C5-C6-C7 -166° | 3.84

NC(=O)c1ccc(N)s1:

1: H10-N1-C2-O3 12°; N1-C2-C4-C5 -7°; C6-C7-N8-H14 -153° | 0.00
2: H10-N1-C2-O3 159°; N1-C2-C4-C5 172°; C6-C7-N8-H14 152° | 2.15

C#CCCC(=O)N(C)CC(=O)O:

1: C2-C3-C4-C5 179°; C3-C4-C5-O6 2°; C4-C5-N7-C8 -16°; C5-N7-C9-C10 78°; N7-C9-C10-O11 5° | 0.00
2: C2-C3-C4-C5 180°; C3-C4-C5-O6 7°; C4-C5-N7-C8 -9°; C5-N7-C9-C10 82°; N7-C9-C10-O11 114°; hydrogen bond O12-H···O6 1.77 Å | 0.98
3: C2-C3-C4-C5 71°; C3-C4-C5-O6 23°; C4-C5-N7-C8 -12°; C5-N7-C9-C10 82°; N7-C9-C10-O11 113°; hydrogen bond O12-H···O6 1.77 Å | 3.38
4: C2-C3-C4-C5 -180°; C3-C4-C5-O6 0°; C4-C5-N7-C8 172°; C5-N7-C9-C10 81°; N7-C9-C10-O11 -10° | 4.95
5: C2-C3-C4-C5 180°; C3-C4-C5-O6 1°; C4-C5-N7-C8 -13°; C5-N7-C9-C10 80°; N7-C9-C10-O11 179° | 6.19

CCO[C@H]1C[C@](O)(Br)[C@]2([C@H](C)COC)CCNCO[C@@H]2[C@@H]1OC:

1: C1-C2-O3-C4 -178°; C2-O3-C4-C5 87°; C5-C6-O7-H32 -15°; C6-C9-C10-C11 78°; C9-C10-C12-O13 -164°; hydrogen bond O7-H···O3 2.07 Å | 0.00
2: C1-C2-O3-C4 -176°; C2-O3-C4-C5 88°; C5-C6-O7-H32 -13°; C6-C9-C10-C11 -55°; C9-C10-C12-O13 -162°; hydrogen bond O7-H···O3 2.03 Å | 0.11
3: C1-C2-O3-C4 -70°; C2-O3-C4-C5 103°; C5-C6-O7-H32 -18°; C6-C9-C10-C11 -53°; C9-C10-C12-O13 80°; hydrogen bond O7-H···O3 2.09 Å | 7.07
4: C1-C2-O3-C4 61°; C2-O3-C4-C5 57°; C5-C6-O7-H32 -169°; C6-C9-C10-C11 79°; C9-C10-C12-O13 84°; O3 on C4 axial; O7 on C6 axial; Br8 on C6 equatorial; C10 on C9 equatorial; C15 on C9 axial; O19 on C20 equatorial; O22 on C21 axial; hydrogen bond O7-H···O13 1.70 Å | 11.03
5: C1-C2-O3-C4 -180°; C2-O3-C4-C5 142°; C5-C6-O7-H32 166°; C6-C9-C10-C11 -154°; C9-C10-C12-O13 -65°; hydrogen bond O7-H···O13 1.66 Å | 15.36